Geometry of CC#C[C@H]1[C@@H]2[C@@H](c3ccc(C)cc3)[C@H]12, C14H14 (calculated, isolated molecules, Å, at the energy minimum)

Rotational constants (GHz): 2.595, 0.244, 0.227

28
CC#C[C@H]1[C@@H]2[C@@H](c3ccc(C)cc3)[C@H]12 C14H14
C 0.5389 1.7457 -1.9297
C -0.9478 -1.7734 5.7982
C 0.6579 0.2371 1.5266
H -1.6057 -0.1384 1.1317
C -0.4131 -0.1119 3.7821
H -0.5735 -0.4015 -5.5352
H -0.0283 -1.9089 -2.9845
H -0.3467 -2.6774 5.7186
C 0.2003 1.2013 0.4765
C -0.6561 -0.8617 4.6960
H -0.1434 -1.2902 -0.6137
H 0.0499 1.8181 2.9686
C 0.6026 1.3915 -3.2734
H 0.8174 2.1498 -4.0154
C -0.1215 0.7823 2.6859
C 0.2681 0.7939 -0.9507
H -1.9976 -2.0612 5.7951
C 0.0650 -0.5281 -1.3537
H 0.3885 2.2593 0.6491
C 0.1299 -0.8775 -2.6951
C 0.4353 -0.3074 -5.1312
H 1.2005 -0.6865 1.4382
C 0.3966 0.0760 -3.6790
H 0.9357 -1.2644 -5.2717
H 0.7043 2.7748 -1.6374
C -0.7901 0.5201 1.3700
H 0.9604 0.4418 -5.7205
H -0.7276 -1.3032 6.7547